**Calculated bond strengths (isolated molecules, 298.15 K, ±0.5 kcal/mol)**

OCN1C=CCC1

{"bond": "C-O", "radicals_formed": "[OH] + [CH2]N1C=CCC1", "bond_dissociation_enthalpy_kcal_per_mol": 88.5}
{"bond": "C-N", "radicals_formed": "[CH2]O + C1=C[N]CC1", "bond_dissociation_enthalpy_kcal_per_mol": 66.1}
{"bond": "O-H", "radicals_formed": "[O]CN1C=CCC1 + [H]", "bond_dissociation_enthalpy_kcal_per_mol": 104.9}
{"bond": "C-H", "radicals_formed": "O[CH]N1C=CCC1 + [H]", "bond_dissociation_enthalpy_kcal_per_mol": 92.9}
{"bond": "C-H", "radicals_formed": "OCN1[C]=CCC1 + [H]", "bond_dissociation_enthalpy_kcal_per_mol": 116.7}
{"bond": "C-H", "radicals_formed": "OCN1C=[C]CC1 + [H]", "bond_dissociation_enthalpy_kcal_per_mol": 116.7}
{"bond": "C-H", "radicals_formed": "OCN1C=C[CH]C1 + [H]", "bond_dissociation_enthalpy_kcal_per_mol": 82.3}
{"bond": "C-H", "radicals_formed": "OCN1[CH]CC=C1 + [H]", "bond_dissociation_enthalpy_kcal_per_mol": 90.3}

CS(=O)(=O)C(N)CC=O

{"bond": "C-S", "radicals_formed": "[CH3] + NC(CC=O)[S](=O)=O", "bond_dissociation_enthalpy_kcal_per_mol": 68.7}
{"bond": "C-S", "radicals_formed": "C[S](=O)=O + N[CH]CC=O", "bond_dissociation_enthalpy_kcal_per_mol": 66.1}
{"bond": "C-N", "radicals_formed": "CS(=O)(=O)[CH]CC=O + [NH2]", "bond_dissociation_enthalpy_kcal_per_mol": 89.2}
{"bond": "C-C", "radicals_formed": "CS(=O)(=O)[CH]N + [CH2]C=O", "bond_dissociation_enthalpy_kcal_per_mol": 74.8}
{"bond": "C-C", "radicals_formed": "[CH2]C(N)S(C)(=O)=O + [CH]=O", "bond_dissociation_enthalpy_kcal_per_mol": 83.8}
{"bond": "C-H", "radicals_formed": "[CH2]S(=O)(=O)C(N)CC=O + [H]", "bond_dissociation_enthalpy_kcal_per_mol": 104.6}
{"bond": "C-H", "radicals_formed": "CS(=O)(=O)[C](N)CC=O + [H]", "bond_dissociation_enthalpy_kcal_per_mol": 89.5}
{"bond": "N-H", "radicals_formed": "CS(=O)(=O)C([NH])CC=O + [H]", "bond_dissociation_enthalpy_kcal_per_mol": 103.4}
{"bond": "C-H", "radicals_formed": "CS(=O)(=O)C(N)[CH]C=O + [H]", "bond_dissociation_enthalpy_kcal_per_mol": 92.3}
{"bond": "C-H", "radicals_formed": "CS(=O)(=O)C(N)C[C]=O + [H]", "bond_dissociation_enthalpy_kcal_per_mol": 90.3}

CC(=O)N=CC(C)C

{"bond": "C-C", "radicals_formed": "[CH3] + CC(C)C=N[C]=O", "bond_dissociation_enthalpy_kcal_per_mol": 73.6}
{"bond": "C-N", "radicals_formed": "C[C]=O + CC(C)C=[N]", "bond_dissociation_enthalpy_kcal_per_mol": 76.2}
{"bond": "C-C", "radicals_formed": "[CH]=NC(C)=O + C[CH]C", "bond_dissociation_enthalpy_kcal_per_mol": 90.6}
{"bond": "C-C", "radicals_formed": "C[CH]C=NC(C)=O + [CH3]", "bond_dissociation_enthalpy_kcal_per_mol": 75.6}
{"bond": "C-H", "radicals_formed": "[CH2]C(=O)N=CC(C)C + [H]", "bond_dissociation_enthalpy_kcal_per_mol": 96.9}
{"bond": "C-H", "radicals_formed": "CC(=O)N=[C]C(C)C + [H]", "bond_dissociation_enthalpy_kcal_per_mol": 97.8}
{"bond": "C-H", "radicals_formed": "C[C](C)C=NC(C)=O + [H]", "bond_dissociation_enthalpy_kcal_per_mol": 82.5}
{"bond": "C-H", "radicals_formed": "[CH2]C(C)C=NC(C)=O + [H]", "bond_dissociation_enthalpy_kcal_per_mol": 102.2}

COCCC(C)C(N)=O

{"bond": "C-O", "radicals_formed": "[CH3] + CC(CC[O])C(N)=O", "bond_dissociation_enthalpy_kcal_per_mol": 84.4}
{"bond": "C-O", "radicals_formed": "C[O] + [CH2]CC(C)C(N)=O", "bond_dissociation_enthalpy_kcal_per_mol": 87.8}
{"bond": "C-C", "radicals_formed": "[CH2]OC + [CH2]C(C)C(N)=O", "bond_dissociation_enthalpy_kcal_per_mol": 89.1}
{"bond": "C-C", "radicals_formed": "[CH2]COC + C[CH]C(N)=O", "bond_dissociation_enthalpy_kcal_per_mol": 85.1}
{"bond": "C-C", "radicals_formed": "COCC[CH]C(N)=O + [CH3]", "bond_dissociation_enthalpy_kcal_per_mol": 84.8}
{"bond": "C-C", "radicals_formed": "C[CH]CCOC + N[C]=O", "bond_dissociation_enthalpy_kcal_per_mol": 87.7}
{"bond": "C-N", "radicals_formed": "COCCC(C)[C]=O + [NH2]", "bond_dissociation_enthalpy_kcal_per_mol": 99.7}
{"bond": "C-H", "radicals_formed": "[CH2]OCCC(C)C(N)=O + [H]", "bond_dissociation_enthalpy_kcal_per_mol": 96.4}
{"bond": "C-H", "radicals_formed": "CO[CH]CC(C)C(N)=O + [H]", "bond_dissociation_enthalpy_kcal_per_mol": 95.6}
{"bond": "C-H", "radicals_formed": "COC[CH]C(C)C(N)=O + [H]", "bond_dissociation_enthalpy_kcal_per_mol": 98.9}
{"bond": "C-H", "radicals_formed": "COCC[C](C)C(N)=O + [H]", "bond_dissociation_enthalpy_kcal_per_mol": 91.4}
{"bond": "C-H", "radicals_formed": "[CH2]C(CCOC)C(N)=O + [H]", "bond_dissociation_enthalpy_kcal_per_mol": 102.2}
{"bond": "N-H", "radicals_formed": "COCCC(C)C([NH])=O + [H]", "bond_dissociation_enthalpy_kcal_per_mol": 112.6}